## Geometry, computed (isolated molecules, Å, at the energy minimum)

### C=CCC[P@@H]C#N, C5H8NP

Rotational constants (GHz): 2.764, 1.607, 1.280

15
C=CCC[P@@H]C#N
N -2.9488 -1.1007 -0.0235
H 2.0015 0.6970 0.7010
H 0.7441 1.3836 -1.5969
H -1.0202 1.6134 0.5346
C 0.7251 -0.4327 1.9114
P -1.4815 1.3441 -0.7704
C 0.7047 -0.5413 -0.5855
H -0.0735 -1.1606 1.9747
C -2.3486 -0.1412 -0.2794
H -0.2085 0.1678 -2.4194
C 0.0506 0.5542 -1.4327
H -0.0068 -1.3519 -0.4243
C 1.2055 -0.0408 0.7323
H 1.5389 -0.9521 -1.1597
H 1.1175 -0.0387 2.8377

### COc1ccc([C@H]2CC[C@H](OC)CC2)cc1, C14H20O2

Rotational constants (GHz): 2.155, 0.181, 0.180

36
COc1ccc([C@H]2CC[C@H](OC)CC2)cc1
C -0.7631 0.5394 1.4562
H 0.2117 0.5056 1.9524
H -0.2033 -1.9294 -0.8938
C 2.6336 1.5227 -1.1926
O -2.4283 -2.3547 3.1068
H 0.5262 2.6312 -3.6132
H -1.1223 -3.7177 3.9599
C -1.2950 -2.2981 0.9356
C -0.0241 1.4102 -1.9403
H 2.3737 2.8399 -4.9434
H 3.6779 3.9975 -4.6028
C 0.3703 0.7445 -0.7880
C -0.6218 -0.0294 0.0418
O 3.1854 2.8499 -3.0340
H -1.0506 1.5903 1.4030
H -1.5979 0.0571 -0.4481
H -0.4570 -1.8309 2.8566
H -1.0630 1.3735 -2.2434
H 2.0417 4.2998 -3.9795
H 3.6763 1.5768 -0.9138
C -1.7810 -0.2465 2.2745
H -2.1052 -4.3559 2.6241
C 2.7831 3.5313 -4.2046
C -2.1045 -3.6742 3.4777
H -2.2781 -2.2467 0.4590
C 1.7221 0.8173 -0.4287
C 2.2155 2.1842 -2.3492
H 0.7184 -1.6292 0.5657
H -1.0077 -3.3494 0.9782
H -2.8611 -4.0010 4.1857
H -1.8553 0.1475 3.2881
H 2.0705 0.3128 0.4634
C -0.2724 -1.5180 0.1144
C -1.4223 -1.7179 2.3381
H -2.7718 -0.1613 1.8202
C 0.8793 2.1289 -2.7260

### COCCSC(=O)C[Si](C)(C)C, C8H18O2SSi

Rotational constants (GHz): 0.996, 0.421, 0.365

30
COCCSC(=O)C[Si](C)(C)C
H 0.4844 2.3579 -2.6473
C -0.6033 0.5168 -2.8392
H -1.7542 -1.5524 -3.9034
H -1.8102 -0.1715 2.0809
H 0.7864 -1.4172 4.1603
C 1.8537 -1.4312 1.0333
H 1.9879 -0.1349 4.0277
H 1.9740 1.7451 1.7179
H -1.2859 -1.8410 1.8560
O 1.7629 1.3483 -0.8381
C -0.4959 1.9580 -2.3984
S -0.7353 2.1602 -0.6228
H -1.4550 -1.8807 -2.1823
O -1.9280 0.0821 -2.6392
Si 0.6594 -0.3302 1.9444
C -2.0607 -1.2983 -2.8839
H 1.7037 -2.4760 1.3103
H -1.2676 2.5573 -2.8779
H 0.2955 0.2669 4.3249
C 0.9604 -0.4078 3.7843
H -1.3117 -0.7213 0.4870
H 0.2429 2.1131 1.9188
H -3.1078 -1.5530 -2.7512
H -0.3367 0.4384 -3.9010
C 0.8670 1.6208 -0.0700
H 1.7241 -1.3414 -0.0454
C 0.9637 1.4694 1.4112
H 2.8870 -1.1663 1.2599
H 0.0982 -0.1021 -2.2702
C -1.0993 -0.8090 1.5533

### CP(C)[C@@H]1C[N@]1Cc1ccccc1, C11H16NP

Rotational constants (GHz): 1.184, 0.506, 0.422

29
CP(C)[C@@H]1C[N@]1Cc1ccccc1
H -2.1925 1.0572 -1.2976
H -0.8832 2.7965 0.7198
P 1.7997 -0.3935 0.1794
C 0.8781 -1.8313 -0.4948
C 1.2764 0.8810 -1.0251
H 3.3834 -0.9107 -1.6352
H -3.9283 -2.2153 0.8634
H 4.1141 0.1049 -0.3744
C -2.3714 -1.1366 1.8749
H -2.4074 -1.7530 2.7623
H -0.1822 -1.7276 -0.2666
N 0.2290 1.8745 -0.7486
H 3.8738 -1.6191 -0.0854
C -2.2555 0.4474 -0.4069
C -0.3919 1.8319 0.5739
C -1.4589 -0.0886 1.7958
H 0.3464 1.7103 1.3741
H -3.8223 -0.8030 -1.1657
C -3.1635 -0.6021 -0.3324
H -0.7762 0.0970 2.6149
H 1.8981 2.9530 -1.5923
H 1.2708 0.5544 -2.0622
H 1.2424 -2.7424 -0.0201
C -3.2242 -1.3972 0.8089
C 1.6137 2.3118 -0.7700
C 3.4473 -0.7357 -0.5598
C -1.3945 0.7126 0.6587
H 1.0066 -1.9197 -1.5751
H 2.0722 2.5431 0.1861